Electron affinities of radicals (calculated, gas phase, 298.15 K, from a machine-learned potential, ±0.6 kcal/mol)

radical	anion	electron affinity (kcal/mol)
[C]#CC(NC(=O)c1ccccc1)C(N)=O	[C-]#CC(NC(=O)c1ccccc1)C(N)=O	86.3
C#C[C](NC(=O)c1ccccc1)C(N)=O	C#C[C-](NC(=O)c1ccccc1)C(N)=O	49.0
C#CC([N]C(=O)c1ccccc1)C(N)=O	C#CC([N-]C(=O)c1ccccc1)C(N)=O	85.2
C#CC(NC(=O)c1ccccc1)C([NH])=O	C#CC(NC(=O)c1ccccc1)C([NH-])=O	85.7
[C]#CC(NC(=O)c1ccccc1)N(C)C	[C-]#CC(NC(=O)c1ccccc1)N(C)C	80.3
C#CC([N]C(=O)c1ccccc1)N(C)C	C#CC([N-]C(=O)c1ccccc1)N(C)C	74.8
[C]#CC(NC(=O)c1ccccc1)OC	[C-]#CC(NC(=O)c1ccccc1)OC	82.5
C#CC([N]C(=O)c1ccccc1)OC	C#CC([N-]C(=O)c1ccccc1)OC	77.1
[C]#CC(NC(=O)c1ccccc1)SC	[C-]#CC(NC(=O)c1ccccc1)SC	83.8
C#CC([N]C(=O)c1ccccc1)SC	C#CC([N-]C(=O)c1ccccc1)SC	76.6
[C]#CC(NC(=O)c1ccccc1)[N+](=O)[O-]	[C-]#CC(NC(=O)c1ccccc1)[N+](=O)[O-]	92.0
C#CC([N]C(=O)c1ccccc1)[N+](=O)[O-]	C#CC([N-]C(=O)c1ccccc1)[N+](=O)[O-]	90.3
[C]#CC(NC(C)=O)NC(=O)c1ccccc1	[C-]#CC(NC(C)=O)NC(=O)c1ccccc1	85.5
C#CC([N]C(C)=O)NC(=O)c1ccccc1	C#CC([N-]C(C)=O)NC(=O)c1ccccc1	81.1
C#CC(NC([CH2])=O)NC(=O)c1ccccc1	C#CC(NC([CH2-])=O)NC(=O)c1ccccc1	50.7
C#CC([N]C(=O)c1ccccc1)NC(C)=O	C#CC([N-]C(=O)c1ccccc1)NC(C)=O	82.7